Bond dissociation enthalpies of CB(C)Cc1ccc(C)cc1, computed (isolated molecules, 298.15 K, machine-learned potential, ±2 kJ/mol)

bond: radicals formed | bond dissociation enthalpy (kJ/mol)
C-B: methyl radical, [CH3] + C[B]Cc1ccc(C)cc1 | 434
C-B: C[B]C + [CH2]c1ccc(C)cc1 | 377
C-C: [CH2]B(C)C + Cc1cc[c]cc1 | 405
C-C: CB(C)Cc1cc[c]cc1 + methyl radical, [CH3] | 432
C-H: [CH2]B(C)Cc1ccc(C)cc1 + hydrogen atom, [H] | 402
C-H: CB(C)[CH]c1ccc(C)cc1 + hydrogen atom, [H] | 353
C-H: CB(C)Cc1[c]cc(C)cc1 + hydrogen atom, [H] | 469
C-H: CB(C)Cc1c[c]c(C)cc1 + hydrogen atom, [H] | 469
C-H: [CH2]c1ccc(CB(C)C)cc1 + hydrogen atom, [H] | 374